**Conformers, calculated (gas phase, atoms numbered as in the SMILES, hydrogens last, ±0.4 kJ/mol)**

C=CCSSCN(C)C:

conformer: shape | ΔE (kJ/mol)
- 1: C1-C2-C3-S4 116°; C2-C3-S4-S5 -66°; C3-S4-S5-C6 -87°; S4-S5-C6-N7 72°; S5-C6-N7-C8 71° | 0.00
- 2: C1-C2-C3-S4 114°; C2-C3-S4-S5 67°; C3-S4-S5-C6 -96°; S4-S5-C6-N7 -92°; S5-C6-N7-C8 -64° | 0.11
- 3: C1-C2-C3-S4 111°; C2-C3-S4-S5 -66°; C3-S4-S5-C6 94°; S4-S5-C6-N7 179°; S5-C6-N7-C8 66° | 0.92
- 4: C1-C2-C3-S4 -118°; C2-C3-S4-S5 -69°; C3-S4-S5-C6 -85°; S4-S5-C6-N7 70°; S5-C6-N7-C8 -167° | 4.15
- 5: C1-C2-C3-S4 109°; C2-C3-S4-S5 169°; C3-S4-S5-C6 86°; S4-S5-C6-N7 -68°; S5-C6-N7-C8 166° | 4.36

CN(c1cccc(P(C)C)c1)c1ccc2c(c1)CSCC2:

- 1: C1-N2-C3-C4 4°; C6-C7-P8-C9 175°; C1-N2-C12-C13 67° | 0.00
- 2: C1-N2-C3-C4 -66°; C6-C7-P8-C9 128°; C1-N2-C12-C13 173° | 1.11
- 3: C1-N2-C3-C4 -2°; C6-C7-P8-C9 131°; C1-N2-C12-C13 108° | 1.23
- 4: C1-N2-C3-C4 65°; C6-C7-P8-C9 15°; C1-N2-C12-C13 5° | 1.44
- 5: C1-N2-C3-C4 66°; C6-C7-P8-C9 -87°; C1-N2-C12-C13 -171° | 2.67